Bond lengths and angles, computed (gas phase, atoms numbered as in the SMILES, hydrogens last)

**O=P(O)(O)[C@H]1CCC[C@@H]1c1ccccc1**

{"bond": "O1=P2", "length_angstrom": 1.457}
{"bond": "P2-O3", "length_angstrom": 1.601}
{"bond": "P2-O4", "length_angstrom": 1.585}
{"bond": "P2-C5", "length_angstrom": 1.794}
{"bond": "C5-C6", "length_angstrom": 1.533}
{"bond": "C6-C7", "length_angstrom": 1.545}
{"bond": "C7-C8", "length_angstrom": 1.543}
{"bond": "C8-C9", "length_angstrom": 1.535}
{"bond": "C9-C10", "length_angstrom": 1.505}
{"bond": "C10:C11", "length_angstrom": 1.398}
{"bond": "C11:C12", "length_angstrom": 1.389}
{"bond": "C12:C13", "length_angstrom": 1.393}
{"bond": "C13:C14", "length_angstrom": 1.389}
{"bond": "C14:C15", "length_angstrom": 1.394}
{"bond": "C9-C5", "length_angstrom": 1.543}
{"bond": "C15:C10", "length_angstrom": 1.396}

{"angle": "O1-P2-O3", "value_degrees": 114.0}
{"angle": "O1-P2-O4", "value_degrees": 111.9}
{"angle": "O1-P2-C5", "value_degrees": 116.6}
{"angle": "O3-P2-O4", "value_degrees": 105.3}
{"angle": "O3-P2-C5", "value_degrees": 101.6}
{"angle": "O4-P2-C5", "value_degrees": 106.3}
{"angle": "P2-C5-C6", "value_degrees": 113.4}
{"angle": "P2-C5-C9", "value_degrees": 116.2}
{"angle": "C6-C5-C9", "value_degrees": 102.6}
{"angle": "C5-C6-C7", "value_degrees": 104.6}
{"angle": "C6-C7-C8", "value_degrees": 106.1}
{"angle": "C7-C8-C9", "value_degrees": 105.3}
{"angle": "C8-C9-C10", "value_degrees": 116.0}
{"angle": "C8-C9-C5", "value_degrees": 101.8}

**O=P(O)(O)O[C@H]1CCC[C@H]1S**

{"bond": "O1=P2", "length_angstrom": 1.460}
{"bond": "P2-O3", "length_angstrom": 1.576}
{"bond": "P2-O4", "length_angstrom": 1.569}
{"bond": "P2-O5", "length_angstrom": 1.584}
{"bond": "O5-C6", "length_angstrom": 1.436}
{"bond": "C6-C7", "length_angstrom": 1.519}
{"bond": "C7-C8", "length_angstrom": 1.543}
{"bond": "C8-C9", "length_angstrom": 1.547}
{"bond": "C9-C10", "length_angstrom": 1.533}
{"bond": "C10-S11", "length_angstrom": 1.811}
{"bond": "C10-C6", "length_angstrom": 1.528}

{"angle": "O1-P2-O3", "value_degrees": 115.0}
{"angle": "O1-P2-O4", "value_degrees": 118.5}
{"angle": "O1-P2-O5", "value_degrees": 113.5}
{"angle": "O3-P2-O4", "value_degrees": 99.4}
{"angle": "O3-P2-O5", "value_degrees": 104.3}
{"angle": "O4-P2-O5", "value_degrees": 104.2}
{"angle": "P2-O5-C6", "value_degrees": 120.6}
{"angle": "O5-C6-C7", "value_degrees": 107.4}
{"angle": "O5-C6-C10", "value_degrees": 110.5}
{"angle": "C7-C6-C10", "value_degrees": 101.8}
{"angle": "C6-C7-C8", "value_degrees": 104.9}
{"angle": "C7-C8-C9", "value_degrees": 105.8}
{"angle": "C8-C9-C10", "value_degrees": 104.7}
{"angle": "C9-C10-S11", "value_degrees": 110.8}

**O=S(=O)(O)O[C@H]1CCC[C@H]1Cc1ccccc1**

{"bond": "O1=S2", "length_angstrom": 1.413}
{"bond": "S2=O3", "length_angstrom": 1.414}
{"bond": "S2-O4", "length_angstrom": 1.572}
{"bond": "S2-O5", "length_angstrom": 1.566}
{"bond": "O5-C6", "length_angstrom": 1.461}
{"bond": "C6-C7", "length_angstrom": 1.536}
{"bond": "C7-C8", "length_angstrom": 1.538}
{"bond": "C8-C9", "length_angstrom": 1.526}
{"bond": "C9-C10", "length_angstrom": 1.528}
{"bond": "C10-C11", "length_angstrom": 1.528}
{"bond": "C11-C12", "length_angstrom": 1.507}
{"bond": "C12:C13", "length_angstrom": 1.395}
{"bond": "C13:C14", "length_angstrom": 1.391}
{"bond": "C14:C15", "length_angstrom": 1.391}
{"bond": "C15:C16", "length_angstrom": 1.393}
{"bond": "C16:C17", "length_angstrom": 1.394}
{"bond": "C10-C6", "length_angstrom": 1.535}
{"bond": "C17:C12", "length_angstrom": 1.396}

{"angle": "O1-S2-O3", "value_degrees": 122.4}
{"angle": "O1-S2-O4", "value_degrees": 104.9}
{"angle": "O1-S2-O5", "value_degrees": 110.4}
{"angle": "O3-S2-O4", "value_degrees": 110.0}
{"angle": "O3-S2-O5", "value_degrees": 104.9}
{"angle": "O4-S2-O5", "value_degrees": 102.6}
{"angle": "S2-O5-C6", "value_degrees": 117.5}
{"angle": "O5-C6-C7", "value_degrees": 110.9}
{"angle": "O5-C6-C10", "value_degrees": 106.7}
{"angle": "C7-C6-C10", "value_degrees": 106.3}
{"angle": "C6-C7-C8", "value_degrees": 105.9}
{"angle": "C7-C8-C9", "value_degrees": 103.9}
{"angle": "C8-C9-C10", "value_degrees": 102.7}
{"angle": "C9-C10-C11", "value_degrees": 114.6}

**O=S(=O)(O)O[C@H]1CCC[C@H]1c1ccccc1**

{"bond": "O1=S2", "length_angstrom": 1.413}
{"bond": "S2=O3", "length_angstrom": 1.413}
{"bond": "S2-O4", "length_angstrom": 1.573}
{"bond": "S2-O5", "length_angstrom": 1.566}
{"bond": "O5-C6", "length_angstrom": 1.461}
{"bond": "C6-C7", "length_angstrom": 1.524}
{"bond": "C7-C8", "length_angstrom": 1.548}
{"bond": "C8-C9", "length_angstrom": 1.535}
{"bond": "C9-C10", "length_angstrom": 1.530}
{"bond": "C10-C11", "length_angstrom": 1.503}
{"bond": "C11:C12", "length_angstrom": 1.395}
{"bond": "C12:C13", "length_angstrom": 1.390}
{"bond": "C13:C14", "length_angstrom": 1.390}
{"bond": "C14:C15", "length_angstrom": 1.392}
{"bond": "C15:C16", "length_angstrom": 1.393}
{"bond": "C10-C6", "length_angstrom": 1.533}
{"bond": "C16:C11", "length_angstrom": 1.398}

{"angle": "O1-S2-O3", "value_degrees": 122.5}
{"angle": "O1-S2-O4", "value_degrees": 110.1}
{"angle": "O1-S2-O5", "value_degrees": 104.9}
{"angle": "O3-S2-O4", "value_degrees": 104.7}
{"angle": "O3-S2-O5", "value_degrees": 110.3}
{"angle": "O4-S2-O5", "value_degrees": 102.6}
{"angle": "S2-O5-C6", "value_degrees": 118.3}
{"angle": "O5-C6-C7", "value_degrees": 108.4}
{"angle": "O5-C6-C10", "value_degrees": 106.9}
{"angle": "C7-C6-C10", "value_degrees": 104.7}
{"angle": "C6-C7-C8", "value_degrees": 105.8}
{"angle": "C7-C8-C9", "value_degrees": 105.6}
{"angle": "C8-C9-C10", "value_degrees": 103.4}
{"angle": "C9-C10-C11", "value_degrees": 118.4}